Calculated tautomers (isolated molecules, 298.15 K, ±2 kJ/mol):

tautomer A: tautomer B; ΔH (A to B) (kJ/mol); ΔG (A to B) (kJ/mol)
- CC(=O)Nc1ccn[nH]1: CC(O)=Nc1ccn[nH]1; 45.6; 47.5
- CC(=O)Nc1ccn[nH]1: CC(=O)Nc1cc[nH]n1; -2.5; -3.7
- CC(=O)Nc1ccn[nH]1: CC(O)=NC1=NN=CC1; 86.6; 89.2
- CC(=O)Nc1ccn[nH]1: C=C(O)Nc1cc[nH]n1; 98.1; 98.9
- CC(=O)Oc1cc(C(C)(C)C)n[nH]1: C=C(O)Oc1cc(C(C)(C)C)n[nH]1; 115.1; 116.4
- CC(=O)Oc1cc(C(C)(C)C)n[nH]1: C=C(O)Oc1cc(C(C)(C)C)[nH]n1; 92.7; 95.6
- CC(=O)Oc1cc(C(C)(C)C)n[nH]1: CC(=O)Oc1cc(C(C)(C)C)[nH]n1; -2.6; -3.4
- CC(=O)Oc1cc(C(N)=O)[nH]n1: C=C(O)Oc1cc(C(N)=O)[nH]n1; 100.7; 105.6
- CC(=O)Oc1cc(C(N)=O)[nH]n1: CC(=O)OC1=CC(C(=N)O)N=N1; 174.7; 178.0
- CC(=O)Oc1cc(C(N)=O)[nH]n1: CC(=O)OC1=CC(=C(N)O)N=N1; 99.8; 103.6
- CC(=O)Oc1cc(C(N)=O)[nH]n1: C=C(O)OC1=CC(C(N)=O)N=N1; 228.8; 232.5